Electron affinities of radicals (calculated, gas phase, 298.15 K, machine-learned potential, ±0.5 kcal/mol)

radical: anion, electron affinity (kcal/mol)
O=C([N]CCO)NCBr: O=C([N-]CCO)NCBr, 77.5
[O]CCNC(=O)NCBr: O=C(NCBr)NCC[O-], 61.0
O=C([N]CCc1ccccc1)NCBr: O=C([N-]CCc1ccccc1)NCBr, 72.3
O=C([N]CC1CC1)NCC1CC1: O=C([N-]CC1CC1)NCC1CC1, 55.9